Effects of one substituent (calculated, gas phase, 298.15 K, from a machine-learned potential, ±0.5 kcal/mol):

Bond dissociation enthalpy

| substituent | molecule | product | bond dissociation enthalpy (kcal/mol) |
| --- | --- | --- | --- |
| fluoro | CCOCF | [CH2]C + [O]CF | 84.4 |
| hydroxy | CCOCO | [CH2]C + [O]CO | 84.8 |
| acetoxy | CCOCOC(C)=O | [CH2]C + CC(=O)OC[O] | 84.9 |
| methylthio | CCOCSC | [CH2]C + CSC[O] | 85.0 |
| cyclopropyl | CCOCC1CC1 | [CH2]C + [O]CC1CC1 | 85.2 |
| methoxy | CCOCOC | [CH2]C + COC[O] | 85.2 |
| amino | CCOCN | [CH2]C + NC[O] | 85.2 |
| tert-butyl | CCOCC(C)(C)C | [CH2]C + CC(C)(C)C[O] | 85.3 |
| acetyl | CCOCC(C)=O | [CH2]C + CC(=O)C[O] | 85.3 |
| methyl | diethyl ether, CCOCC | [CH2]C + CC[O] | 85.9 |
| vinyl | C=CCOCC | C=CC[O] + [CH2]C | 86.1 |
| trifluoromethoxy | CCOCOC(F)(F)F | [CH2]C + [O]COC(F)(F)F | 86.5 |

Hydration of the carbonyl group with O

| substituent | molecule | product | reaction enthalpy (kcal/mol) |
| --- | --- | --- | --- |
| acetoxy | CC(=O)OCC(=O)CO | CC(=O)OCC(O)(O)CO | -9.0 |
| 4-cyanophenyl | N#Cc1ccc(CC(=O)CO)cc1 | N#Cc1ccc(CC(O)(O)CO)cc1 | -8.6 |
| 4-pyridyl | O=C(CO)Cc1ccncc1 | OCC(O)(O)Cc1ccncc1 | -8.4 |
| methylthio | CSCC(=O)CO | CSCC(O)(O)CO | -8.2 |
| methoxymethyl | COCCC(=O)CO | COCCC(O)(O)CO | -8.0 |
| cyanomethyl | N#CCCC(=O)CO | N#CCCC(O)(O)CO | -7.8 |
| fluoro | O=C(CO)CF | OCC(O)(O)CF | -7.7 |
| 4-aminophenyl | Nc1ccc(CC(=O)CO)cc1 | Nc1ccc(CC(O)(O)CO)cc1 | -7.7 |
| vinyl | C=CCC(=O)CO | C=CCC(O)(O)CO | -7.5 |
| H | CC(=O)CO | CC(O)(O)CO | -6.6 |
| isopropyl | CC(C)CC(=O)CO | CC(C)CC(O)(O)CO | -4.4 |
| trimethylsilyl | C[Si](C)(C)CC(=O)CO | C[Si](C)(C)CC(O)(O)CO | -3.3 |

Proton affinity

| substituent | molecule | product | proton affinity (kcal/mol) |
| --- | --- | --- | --- |
| trifluoromethyl | O=CN(C[SiH3])CC(F)(F)F | [OH+]=CN(C[SiH3])CC(F)(F)F | 206.0 |
| H | CN(C=O)C[SiH3] | CN(C=[OH+])C[SiH3] | 213.8 |
| 4-chlorophenyl | O=CN(C[SiH3])Cc1ccc(Cl)cc1 | [OH+]=CN(C[SiH3])Cc1ccc(Cl)cc1 | 215.4 |
| tert-butyl | CC(C)(C)CN(C=O)C[SiH3] | CC(C)(C)CN(C=[OH+])C[SiH3] | 215.9 |
| carboxymethyl | O=CN(C[SiH3])CCC(=O)O | O=C(O)CCN(C=[OH+])C[SiH3] | 217.7 |
| 4-aminophenyl | Nc1ccc(CN(C=O)C[SiH3])cc1 | Nc1ccc(CN(C=[OH+])C[SiH3])cc1 | 221.2 |
| acetamido | CC(=O)NCN(C=O)C[SiH3] | CC(=O)NCN(C=[OH+])C[SiH3] | 223.1 |